Conformers, calculated (isolated molecules, atoms numbered as in the SMILES, hydrogens last, machine-learned potential, ±0.1 kcal/mol)

CC(=O)N[C@@H](C[N+](=O)[O-])O[C@H]1C[C@H]1Cl:

| conformer | shape | ΔE (kcal/mol) |
| --- | --- | --- |
| 1 | C1-C2-N4-C5 171°; C2-N4-C5-C6 148°; N4-C5-C6-N7 68°; C5-C6-N7-O8 -55°; N4-C5-O10-C11 59°; hydrogen bond N4-H···O8 2.16 Å | 0.00 |
| 2 | C1-C2-N4-C5 172°; C2-N4-C5-C6 150°; N4-C5-C6-N7 -57°; C5-C6-N7-O8 110°; N4-C5-O10-C11 62° | 1.07 |
| 3 | C1-C2-N4-C5 178°; C2-N4-C5-C6 82°; N4-C5-C6-N7 -178°; C5-C6-N7-O8 41°; N4-C5-O10-C11 76° | 2.26 |
| 4 | C1-C2-N4-C5 172°; C2-N4-C5-C6 88°; N4-C5-C6-N7 -178°; C5-C6-N7-O8 -138°; N4-C5-O10-C11 76° | 2.31 |
| 5 | C1-C2-N4-C5 -173°; C2-N4-C5-C6 68°; N4-C5-C6-N7 71°; C5-C6-N7-O8 104°; N4-C5-O10-C11 169° | 4.31 |

FC(F)c1ccc(S)o1:

| conformer | shape | ΔE (kcal/mol) |
| --- | --- | --- |
| 1 | F1-C2-C4-C5 -13°; C6-C7-S8-H13 113° | 0.00 |
| 2 | F1-C2-C4-C5 116°; C6-C7-S8-H13 -117° | 0.32 |
| 3 | F1-C2-C4-C5 -107°; C6-C7-S8-H13 1° | 1.59 |

N#CCOC(=O)[C@@H](O)C=O:

| conformer | shape | ΔE (kcal/mol) |
| --- | --- | --- |
| 1 | C2-C3-O4-C5 77°; C3-O4-C5-O6 0°; O4-C5-C7-O8 -15°; C5-C7-O8-H14 119°; C5-C7-C9-O10 -127°; hydrogen bond O8-H···O10 2.04 Å | 0.00 |
| 2 | C2-C3-O4-C5 -81°; C3-O4-C5-O6 -4°; O4-C5-C7-O8 161°; C5-C7-O8-H14 112°; C5-C7-C9-O10 -121°; hydrogen bond O8-H···O10 2.06 Å | 0.53 |
| 3 | C2-C3-O4-C5 80°; C3-O4-C5-O6 -4°; O4-C5-C7-O8 161°; C5-C7-O8-H14 22°; C5-C7-C9-O10 17°; hydrogen bond O8-H···O6 2.17 Å | 0.96 |
| 4 | C2-C3-O4-C5 179°; C3-O4-C5-O6 -5°; O4-C5-C7-O8 160°; C5-C7-O8-H14 25°; C5-C7-C9-O10 13°; hydrogen bond O8-H···O6 2.19 Å | 1.21 |

CC[C@@]12CCS[C@@H]1CCNC2:

| conformer | shape | ΔE (kcal/mol) |
| --- | --- | --- |
| 1 | C1-C2-C3-C4 60° | 0.00 |
| 2 | C1-C2-C3-C4 61° | 0.31 |
| 3 | C1-C2-C3-C4 -49° | 0.48 |
| 4 | C1-C2-C3-C4 177° | 1.74 |
| 5 | C1-C2-C3-C4 177° | 2.24 |

CC[C@@]12CCS[C@H]1CCNC2:

| conformer | shape | ΔE (kcal/mol) |
| --- | --- | --- |
| 1 | C1-C2-C3-C4 57°; C2 on C3 axial; C4 on C3 equatorial; S6 on C7 equatorial | 0.00 |
| 2 | C1-C2-C3-C4 -37°; C2 on C3 axial; C4 on C3 equatorial; S6 on C7 equatorial | 4.04 |
| 3 | C1-C2-C3-C4 156°; C2 on C3 axial; C4 on C3 equatorial; S6 on C7 equatorial | 4.44 |
| 4 | C1-C2-C3-C4 54° | 6.24 |

CC(C)c1nccc(O)n1:

| conformer | shape | ΔE (kcal/mol) |
| --- | --- | --- |
| 1 | C1-C2-C4-N5 -118°; C7-C8-O9-H20 -180° | 0.00 |
| 2 | C1-C2-C4-N5 119°; C7-C8-O9-H20 0° | 4.68 |
| 3 | C1-C2-C4-N5 61°; C7-C8-O9-H20 0° | 4.87 |